Bond lengths and angles (calculated, gas phase, atoms numbered as in the SMILES, hydrogens last):

**CN[C@@]1(C#N)CCC[C@@](OC)(Oc2cncnc2)C1**

bond     length (Å)
C1-N2    1.461
N2-C3    1.461
C3-C4    1.488
C4#N5    1.157
C3-C6    1.532
C6-C7    1.522
C7-C8    1.522
C8-C9    1.521
C9-O10   1.397
O10-C11  1.421
C9-O12   1.432
O12-C13  1.365
C13:C14  1.392
C14:N15  1.329
N15:C16  1.335
C16:N17  1.328
N17:C18  1.337
C9-C19   1.524
C19-C3   1.536
C18:C13  1.392
C1-H20   1.087
C1-H21   1.088
C1-H22   1.095
N2-H23   1.013
C6-H24   1.091
C6-H25   1.092
C7-H26   1.089
C7-H27   1.092
C8-H28   1.089
C8-H29   1.091
C11-H30  1.090
C11-H31  1.090
C11-H32  1.085
C14-H33  1.083
C16-H34  1.081
C18-H35  1.080
C19-H36  1.088
C19-H37  1.091

angle      value (degrees)
C1-N2-C3   115.6
N2-C3-C4   110.0
N2-C3-C6   108.0
N2-C3-C19  108.8
C4-C3-C6   108.6
C4-C3-C19  111.2
C6-C3-C19  110.2
C3-C4-N5   174.0
C3-C6-C7   112.4
C6-C7-C8   110.2
C7-C8-C9   110.5
C8-C9-O10  113.2
C8-C9-O12  104.1
C8-C9-C19  111.2

**CNC1(C#N)CCCCCCC1**

bond     length (Å)
C1-N2    1.460
N2-C3    1.463
C3-C4    1.489
C4#N5    1.158
C3-C6    1.532
C6-C7    1.525
C7-C8    1.532
C8-C9    1.535
C9-C10   1.529
C10-C11  1.529
C11-C12  1.534
C12-C3   1.539
C1-H13   1.087
C1-H14   1.087
C1-H15   1.096
N2-H16   1.011
C6-H17   1.090
C6-H18   1.090
C7-H19   1.092
C7-H20   1.092
C8-H21   1.091
C8-H22   1.091
C9-H23   1.094
C9-H24   1.091
C10-H25  1.092
C10-H26  1.095
C11-H27  1.091
C11-H28  1.091
C12-H29  1.093
C12-H30  1.088

angle        value (degrees)
C1-N2-C3     116.4
N2-C3-C4     110.7
N2-C3-C6     108.8
N2-C3-C12    107.0
C4-C3-C6     108.6
C4-C3-C12    107.6
C6-C3-C12    114.2
C3-C4-N5     178.0
C3-C6-C7     117.6
C6-C7-C8     117.8
C7-C8-C9     115.3
C8-C9-C10    115.3
C9-C10-C11   118.1
C10-C11-C12  115.1

**CNC1(C(=O)[C@@]23CCC[C@H]2CC[C@](NN)([N+](=O)[O-])N3)CCC1**

bond     length (Å)
C1-N2    1.455
N2-C3    1.460
C3-C4    1.527
C4=O5    1.216
C4-C6    1.535
C6-C7    1.537
C7-C8    1.540
C8-C9    1.550
C9-C10   1.528
C10-C11  1.521
C11-C12  1.538
C12-C13  1.519
C13-N14  1.439
N14-N15  1.418
C13-N16  1.596
N16=O17  1.218
N16-O18  1.226
C13-N19  1.421
C3-C20   1.546
C20-C21  1.544
C21-C22  1.543
C22-C3   1.546
C10-C6   1.536
N19-C6   1.464
C1-H23   1.096
C1-H24   1.088
C1-H25   1.088
N2-H26   1.014
C7-H27   1.093
C7-H28   1.088
C8-H29   1.088
C8-H30   1.088
C9-H31   1.089
C9-H32   1.087
C10-H33  1.096
C11-H34  1.089
C11-H35  1.089
C12-H36  1.088
C12-H37  1.088
N14-H38  1.011
N15-H39  1.010
N15-H40  1.017
N19-H41  1.012
C20-H42  1.087
C20-H43  1.088
C21-H44  1.087
C21-H45  1.086
C22-H46  1.086
C22-H47  1.089

angle       value (degrees)
C1-N2-C3    116.9
N2-C3-C4    110.8
N2-C3-C20   108.1
N2-C3-C22   110.7
C4-C3-C20   121.9
C4-C3-C22   115.0
C20-C3-C22  88.4
C3-C4-O5    119.2
C3-C4-C6    119.9
O5-C4-C6    120.9
C4-C6-C7    107.6
C4-C6-C10   114.4
C4-C6-N19   108.8
C7-C6-C10   100.2